Bond strengths, calculated (isolated molecules, 298.15 K, machine-learned potential, ±0.6 kcal/mol)

CC(=O)OCNC(=O)c1cccc(C(C)C)c1:

bond	radicals formed	bond dissociation enthalpy (kcal/mol)
C-C	[CH3] (methyl radical) + CC(C)c1cccc(C(=O)NCO[C]=O)c1	95.0
C-O	C[C]=O (acetyl radical) + CC(C)c1cccc(C(=O)NC[O])c1	101.1
C-O	CC([O])=O + [CH2]NC(=O)c1cccc(C(C)C)c1	85.9
C-N	[CH2]OC(C)=O + CC(C)c1cccc(C([NH])=O)c1	97.9
C-N	CC(=O)OC[NH] + CC(C)c1cccc([C]=O)c1	98.4
C-C	CC(=O)OCN[C]=O + CC(C)c1c[c]ccc1	102.1
C-C	CC(=O)OCNC(=O)c1c[c]ccc1 + C[CH]C (isopropyl radical)	101.3
C-C	C[CH]c1cccc(C(=O)NCOC(C)=O)c1 + [CH3] (methyl radical)	79.6
C-H	[CH2]C(=O)OCNC(=O)c1cccc(C(C)C)c1 + [H] (hydrogen atom)	98.5
C-H	CC(=O)O[CH]NC(=O)c1cccc(C(C)C)c1 + [H] (hydrogen atom)	97.7
N-H	CC(=O)OC[N]C(=O)c1cccc(C(C)C)c1 + [H] (hydrogen atom)	108.9
C-H	CC(=O)OCNC(=O)c1[c]ccc(C(C)C)c1 + [H] (hydrogen atom)	111.3
C-H	CC(=O)OCNC(=O)c1c[c]cc(C(C)C)c1 + [H] (hydrogen atom)	112.8
C-H	CC(=O)OCNC(=O)c1cc[c]c(C(C)C)c1 + [H] (hydrogen atom)	112.3
C-H	C[C](C)c1cccc(C(=O)NCOC(C)=O)c1 + [H] (hydrogen atom)	86.9
C-H	[CH2]C(C)c1cccc(C(=O)NCOC(C)=O)c1 + [H] (hydrogen atom)	101.7
C-H	CC(=O)OCNC(=O)c1[c]c(C(C)C)ccc1 + [H] (hydrogen atom)	110.2

COC(=O)CC(C)(C)c1nc(C(N)=O)ncc1C#N:

bond	radicals formed	bond dissociation enthalpy (kcal/mol)
C-O	[CH3] (methyl radical) + CC(C)(CC([O])=O)c1nc(C(N)=O)ncc1C#N	88.3
C-O	C[O] (methoxy radical) + CC(C)(C[C]=O)c1nc(C(N)=O)ncc1C#N	101.2
C-C	CO[C]=O + [CH2]C(C)(C)c1nc(C(N)=O)ncc1C#N	95.0
C-C	[CH2]C(=O)OC + C[C](C)c1nc(C(N)=O)ncc1C#N	72.3
C-C	COC(=O)C[C](C)c1nc(C(N)=O)ncc1C#N + [CH3] (methyl radical)	76.4
C-C	COC(=O)C[C](C)C + N#Cc1[c]nc(C(N)=O)nc1	99.5
C-C	COC(=O)CC(C)(C)c1n[c]ncc1C#N + N[C]=O	97.7
C-N	COC(=O)CC(C)(C)c1nc([C]=O)ncc1C#N + [NH2] (amino radical)	103.3
C-C	COC(=O)CC(C)(C)c1[c]cnc(C(N)=O)n1 + [C]#N	130.7
C-H	[CH2]OC(=O)CC(C)(C)c1nc(C(N)=O)ncc1C#N + [H] (hydrogen atom)	100.3
C-H	COC(=O)[CH]C(C)(C)c1nc(C(N)=O)ncc1C#N + [H] (hydrogen atom)	94.9
C-H	[CH2]C(C)(CC(=O)OC)c1nc(C(N)=O)ncc1C#N + [H] (hydrogen atom)	101.3
N-H	COC(=O)CC(C)(C)c1nc(C([NH])=O)ncc1C#N + [H] (hydrogen atom)	116.4
C-H	COC(=O)CC(C)(C)c1nc(C(N)=O)n[c]c1C#N + [H] (hydrogen atom)	108.5

NC(=O)CC=NCCc1ccccc1:

bond	radicals formed	bond dissociation enthalpy (kcal/mol)
C-N	[NH2] (amino radical) + O=[C]CC=NCCc1ccccc1	101.5
C-C	N[C]=O + [CH2]C=NCCc1ccccc1	78.5
C-C	[CH2]C(N)=O + [CH]=NCCc1ccccc1	89.9
C-N	[N]=CCC(N)=O + [CH2]Cc1ccccc1	80.0
C-C	[CH2]N=CCC(N)=O + [CH2]c1ccccc1 (benzyl radical)	68.3
C-C	[CH2]CN=CCC(N)=O + [c]1ccccc1 (phenyl radical)	105.1
N-H	[NH]C(=O)CC=NCCc1ccccc1 + [H] (hydrogen atom)	113.6
C-H	NC(=O)[CH]C=NCCc1ccccc1 + [H] (hydrogen atom)	86.4
C-H	NC(=O)C[C]=NCCc1ccccc1 + [H] (hydrogen atom)	97.8
C-H	NC(=O)CC=N[CH]Cc1ccccc1 + [H] (hydrogen atom)	88.1
C-H	NC(=O)CC=NC[CH]c1ccccc1 + [H] (hydrogen atom)	90.9
C-H	NC(=O)CC=NCCc1[c]cccc1 + [H] (hydrogen atom)	113.1
C-H	NC(=O)CC=NCCc1c[c]ccc1 + [H] (hydrogen atom)	112.7
C-H	NC(=O)CC=NCCc1cc[c]cc1 + [H] (hydrogen atom)	113.1

COC1CC(Br)CO1:

bond	radicals formed	bond dissociation enthalpy (kcal/mol)
C-O	[CH3] (methyl radical) + [O]C1CC(Br)CO1	84.8
C-O	C[O] (methoxy radical) + BrC1C[CH]OC1	90.0
C-Br	COC1C[CH]CO1 + [Br] (bromine atom)	68.5
C-H	[CH2]OC1CC(Br)CO1 + [H] (hydrogen atom)	97.4
C-H	CO[C]1CC(Br)CO1 + [H] (hydrogen atom)	97.0
C-H	COC1[CH]C(Br)CO1 + [H] (hydrogen atom)	97.5
C-H	COC1C[C](Br)CO1 + [H] (hydrogen atom)	97.1
C-H	COC1CC(Br)[CH]O1 + [H] (hydrogen atom)	89.9